# Electron affinities of radicals, computed (isolated molecules, 298.15 K, from a machine-learned potential, ±0.5 kcal/mol)

| radical | anion | electron affinity (kcal/mol) |
| --- | --- | --- |
| C=CN[C](C=C)C(=O)O | C=CN[C-](C=C)C(=O)O | 38.2 |
| [CH2]C(=O)NCN=CCCc1ccccc1 | [CH2-]C(=O)NCN=CCCc1ccccc1 | 41.3 |
| C#C[C](NB(O)O)C(=O)O | C#C[C-](NB(O)O)C(=O)O | 43.9 |
| C=C[N]C(C=C)C(=O)O | C=C[N-]C(C=C)C(=O)O | 55.4 |
| C#CC([N]B(O)O)C(=O)O | C#CC([N-]B(O)O)C(=O)O | 61.8 |
| [O]CCCCO | [O-]CCCCO | 62.0 |
| CC(=O)[N]CN=CCCc1ccccc1 | CC(=O)[N-]CN=CCCc1ccccc1 | 67.4 |
| C=COC(C=CC(F)F)B([O])O | C=COC(C=CC(F)F)B([O-])O | 83.6 |
| C#CC(NB([O])O)C(=O)O | C#CC(NB([O-])O)C(=O)O | 87.0 |
| [O]B(O)c1nnc(F)o1 | [O-]B(O)c1nnc(F)o1 | 91.8 |
| [C]#CC(NB(O)O)C(=O)O | [C-]#CC(NB(O)O)C(=O)O | 95.7 |
| C#CC(NB(O)O)C([O])=O | C#CC(NB(O)O)C(=O)[O-] | 97.5 |